Acidities (computed, gas phase, 298.15 K, machine-learned potential, ±0.5 kcal/mol):

CC(=O)OC1CN(c2ccccc2)CCO1:

| ion formed | atom | deprotonation enthalpy (kcal/mol) |
| --- | --- | --- |
| [CH2-]C(=O)OC1CN(c2ccccc2)CCO1 | C | 364.9 |

CC(=O)ON1CCOC(C#N)C1:

| ion formed | atom | deprotonation enthalpy (kcal/mol) |
| --- | --- | --- |
| [CH2-]C(=O)ON1CCOC(C#N)C1 | C | 361.2 |
| CC(=O)ON1CCO[C-](C#N)C1 | C | 363.4 |

CC(=O)ON1CCOC(C(C)=O)C1:

| ion formed | atom | deprotonation enthalpy (kcal/mol) |
| --- | --- | --- |
| CC(=O)ON1CCO[C-](C(C)=O)C1 | C | 356.6 |
| [CH2-]C(=O)C1CN(OC(C)=O)CCO1 | C | 358.5 |
| [CH2-]C(=O)ON1CCOC(C(C)=O)C1 | C | 365.7 |

CC(=O)ON1CCOC(C)C1:

| ion formed | atom | deprotonation enthalpy (kcal/mol) |
| --- | --- | --- |
| [CH2-]C(=O)ON1CCOC(C)C1 | C | 368.7 |

CC(=O)ON1CCOC(C2CC2)C1:

| ion formed | atom | deprotonation enthalpy (kcal/mol) |
| --- | --- | --- |
| [CH2-]C(=O)ON1CCOC(C2CC2)C1 | C | 368.6 |

CC(=O)ON1CCOC(C=O)C1:

| ion formed | atom | deprotonation enthalpy (kcal/mol) |
| --- | --- | --- |
| CC(=O)ON1CCO[C-](C=O)C1 | C | 353.3 |
| [CH2-]C(=O)ON1CCOC(C=O)C1 | C | 364.8 |

CC(=O)ON1CCOC(CN)C1:

| ion formed | atom | deprotonation enthalpy (kcal/mol) |
| --- | --- | --- |
| [CH2-]C(=O)ON1CCOC(CN)C1 | C | 367.0 |
| CC(=O)ON1CCOC(C[NH-])C1 | N | 386.6 |

CC(=O)ON1CCOC(CO)C1:

| ion formed | atom | deprotonation enthalpy (kcal/mol) |
| --- | --- | --- |
| CC(=O)ON1CCOC(C[O-])C1 | O | 364.9 |
| [CH2-]C(=O)ON1CCOC(CO)C1 | C | 366.5 |